**Bond strengths, calculated (gas phase, 298.15 K, machine-learned potential, ±0.6 kcal/mol)**

O=Cc1c[nH]c2cc([N+](=O)[O-])ccc12

| bond | radicals formed | bond dissociation enthalpy (kcal/mol) |
| --- | --- | --- |
| C-N | O=Cc1c[nH]c2c[c]ccc12 + O=[N+][O-] | 74.3 |
| C-H | O=[C]c1c[nH]c2cc([N+](=O)[O-])ccc12 + hydrogen atom ([H]) | 90.4 |
| N-H | O=CC1=C[N]c2cc([N+](=O)[O-])ccc21 + hydrogen atom ([H]) | 97.0 |
| C-C | formyl radical ([CH]=O) + O=[N+]([O-])c1ccc2[c]c[nH]c2c1 | 108.0 |
| C-H | O=Cc1c[nH]c2cc([N+](=O)[O-])c[c]c12 + hydrogen atom ([H]) | 115.2 |
| C-H | O=Cc1c[nH]c2cc([N+](=O)[O-])[c]cc12 + hydrogen atom ([H]) | 115.7 |
| C-H | O=Cc1c[nH]c2[c]c([N+](=O)[O-])ccc12 + hydrogen atom ([H]) | 116.5 |
| C-H | O=Cc1[c][nH]c2cc([N+](=O)[O-])ccc12 + hydrogen atom ([H]) | 119.8 |

O=Cc1ccc2c(-c3ccccc3)c[nH]c2c1

| bond | radicals formed | bond dissociation enthalpy (kcal/mol) |
| --- | --- | --- |
| N-H | O=Cc1ccc2c(c1)[N]C=C2c1ccccc1 + hydrogen atom ([H]) | 89.0 |
| C-H | O=[C]c1ccc2c(-c3ccccc3)c[nH]c2c1 + hydrogen atom ([H]) | 90.8 |
| C-C | formyl radical ([CH]=O) + [c]1ccc2c(-c3ccccc3)c[nH]c2c1 | 100.9 |
| C-H | O=Cc1ccc2c(-c3[c]cccc3)c[nH]c2c1 + hydrogen atom ([H]) | 112.2 |
| C-H | O=Cc1ccc2c(-c3c[c]ccc3)c[nH]c2c1 + hydrogen atom ([H]) | 112.5 |
| C-H | O=Cc1c[c]c2c(-c3ccccc3)c[nH]c2c1 + hydrogen atom ([H]) | 112.9 |
| C-H | O=Cc1ccc2c(-c3cc[c]cc3)c[nH]c2c1 + hydrogen atom ([H]) | 113.0 |
| C-H | O=Cc1[c]cc2c(-c3ccccc3)c[nH]c2c1 + hydrogen atom ([H]) | 113.7 |
| C-H | O=Cc1[c]c2[nH]cc(-c3ccccc3)c2cc1 + hydrogen atom ([H]) | 114.4 |
| C-H | O=Cc1ccc2c(-c3ccccc3)[c][nH]c2c1 + hydrogen atom ([H]) | 119.3 |
| C-C | O=Cc1ccc2[c]c[nH]c2c1 + phenyl radical ([c]1ccccc1) | 125.6 |